Isomers, computed (isolated molecules, 298.15 K, ±1 kJ/mol)

C6H7F2NO4:

| isomer | enthalpy above the lowest of these (kJ/mol) |
| --- | --- |
| O=C(O)C/C=N\OC(=O)CC(F)F | 1.4 |
| O=C(O)C/C=N/OC(=O)CC(F)F | 0.0 |

C11H14O3:

| isomer | enthalpy above the lowest of these (kJ/mol) |
| --- | --- |
| COC(=O)[C@H]1CC[C@@H](c2ccco2)C1 | 1.2 |
| COC(=O)[C@H]1CC[C@H](c2ccco2)C1 | 0.0 |